Electron affinities of radicals, calculated (isolated molecules, 298.15 K, ±2 kJ/mol)

radical: anion, electron affinity (kJ/mol)
- [O]C(=O)c1ccnnc1Sc1cc(Cl)ccc1Cl: O=C([O-])c1ccnnc1Sc1cc(Cl)ccc1Cl, 414
- [O]C(=O)c1ccoc1S(=O)(=O)NC1CNC1F: O=C([O-])c1ccoc1S(=O)(=O)NC1CNC1F, 453
- O=C(O)c1ccoc1S(=O)(=O)[N]C1CNC1F: O=C(O)c1ccoc1S(=O)(=O)[N-]C1CNC1F, 408
- [O]C(=O)c1ccsn1: O=C([O-])c1ccsn1, 362
- [O]C(=O)c1cnc(Cl)[nH]1: O=C([O-])c1cnc(Cl)[nH]1, 401
- O=C(O)C1=CN=C(Cl)[N]1: O=C(O)c1cnc(Cl)[n-]1, 344